# Vibrations of NCC/C=N\CF, C4H9FN2 (calculated, gas phase, harmonic)

Frequencies (harmonic, cm-1): 64, 75, 124, 213, 244, 301, 371, 419, 514, 700, 823, 844, 883, 939, 978, 994, 1039, 1061, 1108, 1132, 1200, 1255, 1305, 1345, 1389, 1402, 1417, 1445, 1494, 1501, 1503, 1674, 1749, 3041, 3049, 3071, 3079, 3093, 3125, 3161, 3500, 3581
Zero-point energy: 86.1 kcal/mol
Entropy at 298.15 K (vibrations below 60 cm^-1 counted as 60): 370.0 J/(mol K)
Rotational constants (GHz): 3.826, 1.908, 1.581